## Geometry and vibrations (calculated, isolated molecules, Å, at the energy minimum)

### C=C(C)C/C(O)=C\C(F)(F)F, C7H9F3O

20
C=C(C)C/C(O)=C\C(F)(F)F
C -0.5718 0.5213 -1.9720
H 1.9268 0.1293 -0.0814
H -1.0730 0.5331 2.1463
H 2.3390 -1.6384 1.3977
C -0.9236 -0.4879 1.7922
F -1.3915 2.2931 -0.6339
F -1.4721 2.5001 -2.7772
H -1.0439 0.0924 -2.8415
C -0.7501 1.9821 -1.7786
C 0.1337 -0.2459 -1.1361
H 0.6181 -2.0092 -0.6439
H 0.6236 1.2507 0.3090
C 0.8535 0.2081 0.1047
O 0.2488 -1.5660 -1.4169
C 1.3314 -1.5498 1.7821
H -1.1344 -1.1761 2.6071
H 1.0535 -2.1900 2.6078
C 0.4731 -0.6584 1.2785
F 0.4095 2.6638 -1.7393
H -1.6506 -0.6522 0.9952

Vibrational wavenumbers, cm⁻¹: 34, 50, 68, 136, 146, 168, 186, 298, 375, 385, 424, 436, 462, 475, 494, 550, 589, 644, 707, 730, 804, 849, 865, 922, 930, 951, 1000, 1050, 1073, 1147, 1148, 1202, 1261, 1275, 1302, 1334, 1357, 1421, 1434, 1451, 1476, 1489, 1501, 1702, 1754, 3035, 3053, 3097, 3135, 3136, 3142, 3228, 3232, 3750
Zero-point energy: 399.9 kJ/mol
Entropy at 298.15 K (vibrations below 60 cm^-1 counted as 60): 443.5 J/(mol K)
Rotational constants (GHz): 2.006, 0.631, 0.575

### C=C(C)C/C(O)=C\CC#N, C8H11NO

21
C=C(C)C/C(O)=C\CC#N
H -1.5003 -1.2523 -3.0806
H -0.8248 1.7256 -1.4001
H 2.3005 0.8343 1.5778
H 0.0261 -2.1403 -2.5293
H -1.7642 0.8057 -0.2513
H -2.2030 0.7652 -1.9682
N 0.2002 3.0961 1.0877
H 1.3925 -1.2588 -0.8504
C -1.3705 0.7904 -1.2690
H 1.6059 1.1681 3.1444
O -0.5734 -2.0012 0.8994
C -0.6600 -1.3128 -2.4029
C 0.7140 2.1725 1.5575
C 0.4747 -0.2507 2.0101
H -0.8764 -2.1834 0.0023
C 1.3553 0.9706 2.1040
C 0.6958 -0.4932 -0.5013
H 0.0334 -0.6279 2.9211
C 0.2035 -0.8826 0.8659
C -0.4583 -0.3808 -1.4669
H 1.2289 0.4553 -0.4502

Vibrational wavenumbers, cm⁻¹: 35, 59, 77, 105, 163, 191, 220, 283, 350, 374, 417, 434, 450, 468, 483, 606, 642, 721, 819, 840, 847, 918, 926, 934, 960, 1001, 1050, 1069, 1087, 1188, 1230, 1270, 1293, 1305, 1336, 1340, 1413, 1422, 1450, 1475, 1480, 1489, 1498, 1700, 1753, 2290, 3036, 3042, 3062, 3099, 3108, 3114, 3136, 3140, 3200, 3230, 3755
Zero-point energy: 456.9 kJ/mol
Entropy at 298.15 K (vibrations below 60 cm^-1 counted as 60): 435.2 J/(mol K)
Rotational constants (GHz): 1.857, 0.976, 0.726

### C=C(C)C/C(O)=C/[Si](C)(C)C, C9H18OSi

29
C=C(C)C/C(O)=C/[Si](C)(C)C
C -0.9407 0.6255 -2.0158
H 2.0775 1.7075 3.1225
C -2.2198 -1.5771 -1.9018
C 1.7030 1.7505 2.0983
C -2.2698 -0.0853 -2.0314
C 0.9487 0.1371 -0.3935
H -1.6653 -1.8644 -1.0066
H -0.3426 -0.7934 2.4396
H -3.2176 -2.0063 -1.8510
H -4.3729 0.0911 -2.0695
H 0.7151 -2.1286 1.9744
H 3.9295 -0.6447 2.1094
H 0.6961 2.1674 2.1197
C -0.3008 0.5402 -0.6541
C -3.4174 0.5966 -2.0941
H -0.2599 0.1886 -2.7458
H -1.0881 1.6776 -2.2711
H 1.0982 -1.1561 3.3969
Si 1.6848 0.0551 1.3144
C 0.6967 -1.1172 2.3827
H 3.4489 -1.5743 0.6911
H -1.6947 -2.0134 -2.7530
H -3.4244 1.6738 -2.1961
H 4.0304 0.0804 0.5060
C 3.4350 -0.5793 1.1391
H 1.5343 -0.1443 -1.2616
H -2.0136 1.0122 0.0432
H 2.3394 2.4343 1.5350
O -1.1101 0.9464 0.3730

Vibrational wavenumbers, cm⁻¹: 35, 45, 64, 89, 108, 149, 154, 167, 168, 184, 193, 200, 203, 245, 297, 317, 390, 441, 449, 470, 546, 625, 662, 678, 700, 703, 726, 743, 768, 787, 800, 851, 864, 866, 876, 916, 926, 954, 998, 1048, 1072, 1132, 1189, 1281, 1283, 1290, 1298, 1307, 1324, 1362, 1417, 1449, 1456, 1462, 1464, 1468, 1472, 1474, 1480, 1488, 1501, 1695, 1707, 3025, 3026, 3027, 3031, 3038, 3093, 3101, 3106, 3107, 3108, 3110, 3119, 3120, 3133, 3140, 3156, 3230, 3757
Zero-point energy: 651.4 kJ/mol
Entropy at 298.15 K (vibrations below 60 cm^-1 counted as 60): 522.1 J/(mol K)
Rotational constants (GHz): 1.839, 0.444, 0.429